**Geometry and vibrations, computed (isolated molecules, Å, at the energy minimum)**

CC(C)(C)[C@]1([N+](=O)[O-])C[C@@H]1/C=C/c1ccns1, C12H16N2O2S

33
CC(C)(C)[C@]1([N+](=O)[O-])C[C@@H]1/C=C/c1ccns1 C12H16N2O2S
C -1.5396 -1.0021 1.0428
C -1.9969 0.2202 0.2455
C -2.1513 -0.1647 -1.2271
C -3.3757 0.6721 0.7424
C -1.0068 1.3853 0.4062
N -1.2578 2.1439 1.6729
O -1.6964 3.2806 1.5962
O -1.0204 1.5582 2.7196
C -0.4871 2.2392 -0.6951
C 0.4779 1.3824 0.1008
C 1.1877 0.2424 -0.4975
C 2.3576 -0.2104 -0.0263
C 3.1080 -1.3170 -0.5932
C 4.2954 -1.8375 -0.1334
C 4.7210 -2.9156 -0.9443
N 3.9454 -3.2311 -1.9627
S 2.6466 -2.2166 -1.9784
H -0.5791 -1.3698 0.6823
H -1.4405 -0.7668 2.0997
H -2.2736 -1.8008 0.9313
H -1.2177 -0.4917 -1.6798
H -2.8509 -0.9974 -1.2927
H -2.5547 0.6590 -1.8150
H -3.3771 0.8615 1.8152
H -4.1012 -0.1158 0.5436
H -3.7026 1.5770 0.2295
H -0.7054 1.9186 -1.7021
H -0.4656 3.3058 -0.5379
H 1.0614 1.9148 0.8423
H 0.7513 -0.2275 -1.3709
H 2.8004 0.2603 0.8446
H 4.8240 -1.4673 0.7312
H 5.6236 -3.4890 -0.7897

Vibrational wavenumbers, cm⁻¹: 19, 36, 41, 51, 74, 88, 122, 195, 219, 225, 246, 257, 280, 291, 303, 320, 325, 358, 392, 398, 418, 442, 499, 533, 576, 596, 622, 658, 710, 736, 754, 770, 814, 846, 850, 857, 884, 900, 924, 950, 957, 961, 967, 976, 1016, 1043, 1061, 1065, 1077, 1085, 1164, 1189, 1233, 1235, 1246, 1260, 1272, 1290, 1329, 1335, 1348, 1393, 1404, 1406, 1427, 1436, 1458, 1487, 1489, 1496, 1499, 1509, 1520, 1531, 1553, 1593, 1696, 3037, 3040, 3046, 3112, 3116, 3120, 3122, 3133, 3141, 3151, 3155, 3161, 3172, 3205, 3228, 3256
Zero-point energy: 166.9 kcal/mol
Entropy at 298.15 K (vibrations below 60 cm^-1 counted as 60): 554.9 J/(mol K)
Rotational constants (GHz): 0.949, 0.196, 0.183

CC(C)(C)[C@]1([Si](C)(C)C)C[C@H](C(N)=O)CCON1, C13H28N2O2Si

46
CC(C)(C)[C@]1([Si](C)(C)C)C[C@H](C(N)=O)CCON1 C13H28N2O2Si
C -1.3924 -0.1000 -2.4556
C -0.7056 -1.1306 -1.5503
C -1.7251 -2.2227 -1.2149
C 0.3987 -1.7962 -2.3831
C -0.1508 -0.4498 -0.2442
Si -1.4985 0.0139 1.0763
C -2.0010 -1.4762 2.0975
C -0.8441 1.2717 2.3039
C -3.0443 0.8089 0.3723
C 0.6478 0.8222 -0.6150
C 1.7705 1.2490 0.3455
C 2.0677 2.7156 0.0934
N 2.0538 3.5141 1.1954
O 2.3287 3.1482 -1.0138
C 3.0739 0.4721 0.1272
C 2.9924 -0.9682 0.5850
O 1.9414 -1.6719 -0.0557
N 0.6996 -1.3185 0.5898
H -1.8527 -0.6189 -3.2979
H -2.1738 0.4541 -1.9416
H -0.6799 0.6151 -2.8635
H -2.0205 -2.7366 -2.1306
H -2.6293 -1.8191 -0.7598
H -1.3111 -2.9771 -0.5433
H -0.0397 -2.1384 -3.3228
H 1.2099 -1.1109 -2.6213
H 0.8304 -2.6542 -1.8740
H -2.7294 -1.1511 2.8438
H -1.1468 -1.8887 2.6358
H -2.4606 -2.2740 1.5168
H -0.5485 2.2080 1.8289
H -0.0077 0.8851 2.8858
H -1.6538 1.5012 3.0007
H -3.6249 0.1565 -0.2777
H -3.6807 1.0871 1.2160
H -2.8179 1.7230 -0.1783
H 1.1083 0.6995 -1.5953
H -0.0499 1.6561 -0.7315
H 1.4611 1.1148 1.3801
H 2.2257 4.4955 1.0745
H 1.7573 3.1713 2.0879
H 3.3302 0.5148 -0.9325
H 3.8852 0.9602 0.6755
H 2.8563 -1.0306 1.6674
H 3.9019 -1.5033 0.3107
H 0.2479 -2.2213 0.6925

Vibrational wavenumbers, cm⁻¹: 23, 52, 59, 89, 119, 128, 138, 153, 164, 183, 196, 203, 212, 217, 233, 244, 258, 259, 264, 271, 284, 292, 296, 314, 325, 333, 346, 360, 387, 416, 431, 484, 500, 536, 560, 593, 634, 642, 686, 689, 694, 699, 760, 766, 772, 777, 831, 856, 862, 865, 870, 871, 893, 944, 948, 951, 959, 966, 971, 1020, 1041, 1054, 1062, 1084, 1112, 1128, 1138, 1188, 1223, 1242, 1251, 1259, 1267, 1279, 1287, 1295, 1302, 1314, 1332, 1372, 1386, 1404, 1406, 1407, 1426, 1436, 1460, 1466, 1468, 1470, 1475, 1475, 1479, 1484, 1487, 1488, 1491, 1495, 1508, 1515, 1519, 1525, 1625, 1760, 3023, 3025, 3025, 3027, 3030, 3030, 3032, 3034, 3044, 3082, 3086, 3094, 3097, 3098, 3101, 3104, 3108, 3112, 3113, 3115, 3121, 3127, 3132, 3138, 3150, 3494, 3606, 3750
Zero-point energy: 253.9 kcal/mol
Entropy at 298.15 K (vibrations below 60 cm^-1 counted as 60): 628.6 J/(mol K)
Rotational constants (GHz): 0.477, 0.322, 0.275

CC(C)(C)[C@]1([Si](C)(C)C)C[C@@H](C(N)=O)CCON1, C13H28N2O2Si

46
CC(C)(C)[C@]1([Si](C)(C)C)C[C@@H](C(N)=O)CCON1 C13H28N2O2Si
C 0.1375 -1.6048 2.4435
C 0.1848 -1.5183 0.9111
C 1.5785 -2.0011 0.4917
C -0.8349 -2.5150 0.3580
C -0.1129 -0.0561 0.4093
Si -1.9834 0.4733 0.4765
C -2.8257 0.0940 2.1113
C -2.9716 -0.3221 -0.9071
C -2.1595 2.3178 0.2259
C 0.2939 0.1358 -1.0727
C 1.7409 0.5874 -1.3717
C 2.0201 0.2092 -2.8140
N 2.8953 -0.8180 -2.9924
O 1.4718 0.7594 -3.7510
C 1.9291 2.0973 -1.2217
C 1.8625 2.5678 0.2153
O 0.6522 2.1839 0.8505
N 0.7634 0.8081 1.2440
H -0.7900 -1.2113 2.8540
H 0.9762 -1.0796 2.8998
H 0.2119 -2.6514 2.7425
H 1.6643 -2.1045 -0.5904
H 1.7583 -2.9850 0.9283
H 2.3515 -1.3249 0.8532
H -0.9128 -2.4674 -0.7280
H -0.5281 -3.5272 0.6254
H -1.8268 -2.3531 0.7779
H -2.9451 -0.9712 2.3069
H -2.2998 0.5387 2.9581
H -3.8232 0.5387 2.0846
H -3.9603 0.1425 -0.9218
H -2.5166 -0.1407 -1.8818
H -3.1117 -1.3950 -0.7947
H -1.6708 2.6640 -0.6842
H -1.7432 2.8838 1.0566
H -3.2251 2.5475 0.1458
H -0.3475 0.8759 -1.5571
H 0.0938 -0.8003 -1.5981
H 2.4433 0.0752 -0.7168
H 3.1217 -1.0934 -3.9308
H 3.3990 -1.2179 -2.2253
H 2.9007 2.3876 -1.6314
H 1.1691 2.6010 -1.8201
H 2.7037 2.1830 0.7960
H 1.8725 3.6573 0.2570
H 0.3929 0.8291 2.1882

Vibrational wavenumbers, cm⁻¹: 33, 46, 56, 99, 106, 117, 126, 158, 167, 184, 195, 199, 211, 219, 232, 240, 245, 256, 262, 264, 286, 292, 303, 322, 336, 342, 353, 367, 391, 417, 425, 479, 505, 534, 556, 592, 622, 643, 687, 691, 695, 699, 752, 765, 783, 789, 843, 854, 860, 868, 872, 882, 901, 942, 945, 955, 962, 971, 979, 1028, 1037, 1043, 1074, 1081, 1109, 1129, 1147, 1184, 1221, 1242, 1256, 1262, 1267, 1288, 1291, 1300, 1303, 1323, 1330, 1380, 1388, 1392, 1401, 1406, 1428, 1429, 1454, 1457, 1463, 1468, 1471, 1472, 1479, 1480, 1488, 1492, 1498, 1499, 1507, 1518, 1523, 1537, 1624, 1759, 3022, 3026, 3028, 3029, 3030, 3034, 3037, 3039, 3041, 3076, 3085, 3095, 3096, 3099, 3102, 3103, 3106, 3108, 3110, 3117, 3122, 3124, 3136, 3136, 3141, 3486, 3604, 3748
Zero-point energy: 254.0 kcal/mol
Entropy at 298.15 K (vibrations below 60 cm^-1 counted as 60): 629.6 J/(mol K)
Rotational constants (GHz): 0.500, 0.305, 0.276